Isomers, computed (isolated molecules, 298.15 K, from a machine-learned potential, ±0.9 kJ/mol)

**C6H11ClO**

isomer: relative enthalpy (kJ/mol)
- CCC[C@H](Cl)[C@@H]1CO1: 4.4
- CCC[C@H](Cl)[C@H]1CO1: 0.0

**C11H14O**

- OC[C@H]1C[C@@H]1Cc1ccccc1: 0.0
- OC[C@H]1C[C@H]1Cc1ccccc1: 3.5

**C9H21BN7O5PSi**

- CC(=O)[C@](B(O)O)([N+](=O)[O-])[P@](CNCN[Si](C)(C)C)c1nn[nH]n1: 0.0
- CC(=O)[C@](B(O)O)([N+](=O)[O-])[P@@](CNCN[Si](C)(C)C)c1nn[nH]n1: 3.1